Reaction enthalpies from bond strengths, calculated (isolated molecules, 298.15 K, bond dissociation enthalpies in kJ/mol, ±2 kJ/mol):

C#CCC(=O)C=O + CCl -> C#CCC + O=CC(=O)Cl
Broken: C-C in C#CCC(=O)C=O 293.0, C-Cl in CCl 349.7
Formed: C-C in C#CCC 330.1, C-Cl in O=CC(=O)Cl 331.9
ΔH = 642.7 - 662.0 = -19.3 kJ/mol

COC1CCN(C)CC1 + [H][H] -> CN1CCC(O)CC1 + C
Broken: O-C in COC1CCN(C)CC1 349.8, H-H in [H][H] 435.4
Formed: O-H in CN1CCC(O)CC1 442.6, C-H in C 438.0
ΔH = 785.2 - 880.6 = -95.4 kJ/mol

CN=C(C)C1CO1 + CCl -> C + CN=C(C)C1OC1Cl
Broken: H-C in CN=C(C)C1CO1 433.5, C-Cl in CCl 349.7
Formed: H-C in C 438.0, C-Cl in CN=C(C)C1OC1Cl 368.7
ΔH = 783.2 - 806.7 = -23.5 kJ/mol

C=Cc1cc(CN)no1 + Cl -> C=CCl + NCc1ccon1
Broken: C-C in C=Cc1cc(CN)no1 519.2, Cl-H in Cl 431.1
Formed: C-Cl in C=CCl 396.0, C-H in NCc1ccon1 495.0
ΔH = 950.3 - 891.0 = 59.3 kJ/mol

O=C(O)CSCCO + F -> O=C(O)CF + OCCS
Broken: C-S in O=C(O)CSCCO 289.5, F-H in F 570.3
Formed: C-F in O=C(O)CF 435.2, S-H in OCCS 365.2
ΔH = 859.8 - 800.4 = 59.4 kJ/mol

C#CCC(=O)NCO + N -> C#CC(N)C(=O)NCO + [H][H]
Broken: C-H in C#CCC(=O)NCO 362.5, N-H in N 448.6
Formed: C-N in C#CC(N)C(=O)NCO 295.7, H-H in [H][H] 435.4
ΔH = 811.1 - 731.1 = 80.0 kJ/mol

N#CC=CCC1CC1 + C -> CC1CC1 + CC=CC#N
Broken: C-C in N#CC=CCC1CC1 343.9, C-H in C 438.0
Formed: C-C in CC1CC1 412.3, C-H in CC=CC#N 358.6
ΔH = 781.9 - 770.9 = 11.0 kJ/mol